Computed conformers (gas phase, atoms numbered as in the SMILES, hydrogens last, ±0.1 kcal/mol):

CC(=O)Oc1cncc(C(F)(F)F)c1

| conformer | shape | energy above the lowest (kcal/mol) |
| --- | --- | --- |
| 1 | C1-C2-O4-C5 180°; C2-O4-C5-C6 -61°; C8-C9-C10-F11 150° | 0.00 |
| 2 | C1-C2-O4-C5 179°; C2-O4-C5-C6 60°; C8-C9-C10-F11 -86° | 0.05 |
| 3 | C1-C2-O4-C5 -4°; C2-O4-C5-C6 -86°; C8-C9-C10-F11 155° | 4.82 |

CCC(=O)/C=C/[C@H](O)C1CC1

| conformer | shape | energy above the lowest (kcal/mol) |
| --- | --- | --- |
| 1 | C1-C2-C3-O4 0°; C2-C3-C5-C6 177°; C5-C6-C7-O8 2°; C6-C7-O8-H20 -169°; C6-C7-C9-C10 -156° | 0.00 |
| 2 | C1-C2-C3-O4 1°; C2-C3-C5-C6 0°; C5-C6-C7-O8 8°; C6-C7-O8-H20 57°; C6-C7-C9-C10 -154° | 1.24 |
| 3 | C1-C2-C3-O4 1°; C2-C3-C5-C6 -174°; C5-C6-C7-O8 10°; C6-C7-O8-H20 63°; C6-C7-C9-C10 158° | 1.47 |
| 4 | C1-C2-C3-O4 0°; C2-C3-C5-C6 177°; C5-C6-C7-O8 -124°; C6-C7-O8-H20 52°; C6-C7-C9-C10 -156° | 1.50 |